## Calculated electron affinities of radicals (isolated molecules, 298.15 K, ±2 kJ/mol)

| radical | anion | electron affinity (kJ/mol) |
| --- | --- | --- |
| C=CC1CCN(C[NH])CC1 | C=CC1CCN(C[NH-])CC1 | 107.2 |